**Computed proton affinities (isolated molecules, 298.15 K, ±0.5 kcal/mol)**

**CSC(=O)CC(C)C**

ion formed	atom	proton affinity (kcal/mol)
CSC(=[OH+])CC(C)C	O	203.0
C[SH+]C(=O)CC(C)C	S	191.0

**CCNCOC(C)=O**

ion formed	atom	proton affinity (kcal/mol)
CC[NH2+]COC(C)=O	N	221.2

**CC(=O)NCC(=O)Br**

ion formed	atom	proton affinity (kcal/mol)
CC(=[OH+])NCC(=O)Br	O	207.1

**C=C(C)C=C(O)CF**

ion formed	atom	proton affinity (kcal/mol)
C=C(C)C=C([OH2+])CF	O	182.6

**NC(=O)c1csc(F)n1**

ion formed	atom	proton affinity (kcal/mol)
NC(=[OH+])c1csc(F)n1	O	207.7
NC(=O)c1csc(F)[nH+]1	N	203.7

**C=CCC(=O)NCCl**

ion formed	atom	proton affinity (kcal/mol)
C=CCC(=[OH+])NCCl	O	208.3